# Electron affinities of radicals (computed, gas phase, 298.15 K, from a machine-learned potential, ±2 kJ/mol)

radical,anion,electron affinity (kJ/mol)
N#C[C]1CCC(CO)C1,N#C[C-]1CCC(CO)C1,124
CNc1c(C)cc(C=O)c(P(C)C)c1S(=O)(=O)C1CC[N]C1,CNc1c(C)cc(C=O)c(P(C)C)c1S(=O)(=O)C1CC[N-]C1,134
O=S(=O)(c1ccon1)C12CCCCC1CC[N]C2,O=S(=O)(c1ccon1)C12CCCCC1CC[N-]C2,148
CC(C)c1ccc([NH])nc1,CC(C)c1ccc([NH-])nc1,187
N#C[CH]CN=C=O,N#C[CH-]CN=C=O,210
CNc1c(C)cc(C=O)c(P(C)C)c1S(=O)(=O)[C]1CCNC1,CNc1c(C)cc(C=O)c(P(C)C)c1S(=O)(=O)[C-]1CCNC1,212
[NH]c1cc(C(N)=O)on1,[NH-]c1cc(C(N)=O)on1,223
N#CC1CCC(C[O])C1,N#CC1CCC(C[O-])C1,237
COC(C)([O])C1CCC1,COC(C)([O-])C1CCC1,241
C[N]c1c(C)cc(C=O)c(P(C)C)c1S(=O)(=O)C1CCNC1,C[N-]c1c(C)cc(C=O)c(P(C)C)c1S(=O)(=O)C1CCNC1,287
CC(C)C[N]C(=O)NC[N+](=O)[O-],CC(C)C[N-]C(=O)NC[N+](=O)[O-],293
CSCC=CC([NH])=O,CSCC=CC([NH-])=O,301
CC(C)CNC(=O)[N]C[N+](=O)[O-],CC(C)CNC(=O)[N-]C[N+](=O)[O-],323
[NH]C(=O)c1cc(N)no1,[NH-]C(=O)c1cc(N)no1,323